# Reaction energies (calculated, gas phase, 298.15 K, ±0.9 kcal/mol)

reaction,type,reaction enthalpy (kcal/mol),Gibbs energy of reaction (kcal/mol)
COC(=O)c1cc2ccc(CN)cc2o1 + O[N+](=O)[O-] -> COC(=O)c1cc2cc([N+](=O)[O-])c(CN)cc2o1 + O,nitration of the aromatic ring with nitric acid,-28.2,-26.2
COC(=O)c1cc2ccc(CN)cc2o1 + ClCl -> NCc1ccc2cc(C(=O)OCCl)oc2c1 + Cl,chlorination of a saturated carbon,-28.0,-27.1
COC(=O)c1cc2ccc(CN)cc2o1 + O[N+](=O)[O-] -> COC(=O)c1oc2cc(CN)ccc2c1[N+](=O)[O-] + O,nitration of the aromatic ring with nitric acid,-20.9,-19.5
COC(=O)c1cc2ccc(CN)cc2o1 + C -> COC=O + Cc1cc2ccc(CN)cc2o1,exchange of groups with methane,4.9,2.5
COC(=O)c1cc2ccc(CN)cc2o1 + ClCl -> COC(=O)c1cc2ccc(CN)c(Cl)c2o1 + Cl,chlorination of the aromatic ring,-28.0,-27.2
COC(=O)c1cc2ccc(CN)cc2o1 + C -> CN + COC(=O)c1cc2ccc(C)cc2o1,exchange of groups with methane,4.0,1.5
COC(=O)c1cc2ccc(CN)cc2o1 + ClCl -> COC(=O)c1cc2ccc(C(N)Cl)cc2o1 + Cl,chlorination of a saturated carbon,-33.8,-32.7
COC(=O)c1cc2ccc(CN)cc2o1 + O -> CO + NCc1ccc2cc(C(=O)O)oc2c1,hydrolysis of the C(=O)-O bond,5.0,3.7